## Isomers, calculated (isolated molecules, 298.15 K)

### C12H16O (±0.2 kcal/mol)

| isomer | relative enthalpy (kcal/mol) |
| --- | --- |
| C=CO[C@H](/C=C\C#CC)C1CCC1 | 0.0 |
| C=CO[C@H](/C=C/C#CC)C1CCC1 | 1.7 |

### C14H26N6O (±0.9 kcal/mol)

| isomer | relative enthalpy (kcal/mol) |
| --- | --- |
| CN(c1nn[nH]n1)[C@H]1[C@H](CCO)CNC[C@H]2CCCC[C@@H]21 | 0.0 |
| C1CC[C@H]2[C@H](CNC1)CNCCC[C@H]2OCc1nn[nH]n1 | 22.0 |

### C9H12FN5O4 (±0.3 kcal/mol)

| isomer | relative enthalpy (kcal/mol) |
| --- | --- |
| O=C(O)[C@](F)(O[C@H]1CCCN1)n1cc(/C=N\O)nn1 | 0.0 |
| O=C(O)[C@](F)(O[C@@H]1CCCN1)n1cc(/C=N/O)nn1 | 0.5 |
| O=C(O)[C@](F)(O[C@@H]1CCCN1)n1cc(/C=N\O)nn1 | 1.8 |
| O=C(O)[C@](F)(O[C@H]1CCCN1)n1cc(/C=N/O)nn1 | 2.0 |

### C7H15F3N2O2Si (±0.7 kcal/mol)

| isomer | relative enthalpy (kcal/mol) |
| --- | --- |
| C[Si](C)(C)[C@H](N)C(=O)NCOC(F)(F)F | 0.0 |
| C[Si](C)(C)CNC(=O)[C@H](N)OC(F)(F)F | 2.3 |

### C12H11N5O (±0.8 kcal/mol)

| isomer | relative enthalpy (kcal/mol) |
| --- | --- |
| Cn1c(/C=N/c2ncco2)nc2c(N)cccc21 | 0.0 |
| N#Cc1cc(C(N)=O)cc2cncc(CNN)c12 | 8.1 |
| O=C(Nc1cccc2c1NCC2)c1nccnn1 | 13.9 |
| CCn1ccc2cnc(Oc3nccnn3)cc21 | 26.7 |
| O=C(Cc1cccnn1)c1nnc2c(n1)CCC2 | 46.6 |
| C=Cc1nnc(C#Cc2cnnnc2C(C)C)o1 | 102.8 |

### C9H18Si (±0.2 kcal/mol)

| isomer | relative enthalpy (kcal/mol) |
| --- | --- |
| CC/C=C/C=C/[Si](C)(C)C | 0.0 |
| CC/C=C\C=C\[Si](C)(C)C | 1.4 |
| CC/C=C/C=C\[Si](C)(C)C | 1.6 |
| CC/C=C\C=C/[Si](C)(C)C | 3.3 |

### C11H20O2S (±0.6 kcal/mol)

| isomer | relative enthalpy (kcal/mol) |
| --- | --- |
| CC(C)(CCC1CCSCC1)C(=O)O | 0.0 |
| CS(=O)(=O)[C@H]1CC[C@@H]2CCCC[C@H]2C1 | 11.2 |
| CS(=O)(=O)[C@H]1CCC[C@H]2CCCC[C@@H]21 | 13.5 |
| CS(=O)(=O)[C@@]12CCCC[C@@H]1CCCC2 | 16.6 |
| O[C@H](C1CCCCC1)[C@@H]1COCSC1 | 28.6 |
| CS(=O)(=O)[C@@H]1CC[C@@H](C2CCC2)CC1 | 36.4 |
| CO[C@H]1OC[C@@]2(C)CCCCC[C@@H]2S1 | 37.0 |
| CC[C@]1(S(C)(=O)=O)CCC[C@@H]2CC[C@@H]21 | 38.7 |
| C1CC[C@H]2CCOCOC[C@@H]2CSC1 | 46.1 |
| C=C[C@H](OC/C=C/C(C)(C)C)[S@@](C)=O | 73.3 |

### C7H10O2Si (±0.5 kcal/mol)

| isomer | relative enthalpy (kcal/mol) |
| --- | --- |
| O[SiH2]OCc1ccccc1 | 0.0 |
| CC(=O)Cc1ccc([SiH3])o1 | 71.3 |
| CC#CCC(=O)C(=O)C[SiH3] | 100.9 |